Geometry (computed, isolated molecules, Å, at the energy minimum):

O=[N+]([O-])/C=C/[C@@H]1C[C@H]1CO, C6H9NO3

Rotational constants (GHz): 3.705, 0.502, 0.467

19
O=[N+]([O-])/C=C/[C@@H]1C[C@H]1CO C6H9NO3
C -0.4191 -0.3913 0.8809
H 1.0465 1.9010 0.0103
H 0.8237 0.0350 -2.4243
H -0.4331 -2.4422 1.4554
O -1.2421 -1.2829 2.9780
H 0.6719 -1.4400 2.3985
C -1.4492 -0.5486 -0.2010
C -0.3091 -1.4609 1.9276
C 0.6816 0.2880 -1.3810
H 0.3422 -1.7259 -0.6946
O 1.8039 2.0846 -3.1011
H -0.2542 0.6148 1.2413
H -2.0511 -1.4466 -0.2067
N 1.6853 2.4167 -1.9311
H -1.9331 0.3403 -0.5753
C 0.0270 -0.7066 -0.5144
C 1.0901 1.4883 -0.9825
H -2.1163 -1.2195 2.5874
O 2.0351 3.4956 -1.4673

O=[N+]([O-])/C=C\[C@@H]1C[C@@H]1CO, C6H9NO3

Rotational constants (GHz): 2.257, 0.920, 0.771

19
O=[N+]([O-])/C=C\[C@@H]1C[C@@H]1CO C6H9NO3
C 0.5190 -0.1143 -1.8474
N 1.0749 1.0950 2.1481
H -1.5026 -1.8407 -0.9582
H -1.5070 0.7111 0.8101
H -1.2018 1.1877 -1.5370
H 0.0575 -1.8811 0.8944
H 1.3424 1.2144 -0.6987
C 0.0338 -0.8036 1.0080
H 0.4205 -0.1786 -2.9304
C -0.9998 -0.0646 0.2560
C -0.7941 0.2384 -1.2167
O 1.4951 0.8767 -1.5879
H -2.8300 -0.5934 -0.9043
O 1.5202 1.3895 3.2465
C 0.9332 -0.3203 1.8657
C -1.7783 -0.8070 -0.7974
H 1.6032 -0.9185 2.4589
O 0.7613 1.9038 1.2779
H 0.8527 -1.0946 -1.4874

NC(=O)c1ncon1, C3H3N3O2

Rotational constants (GHz): 5.383, 1.675, 1.277

11
NC(=O)c1ncon1 C3H3N3O2
N -0.8222 -0.0490 -0.8041
N 1.7369 -0.9615 -0.3328
H 1.1960 -1.1504 -1.1562
O 1.7975 0.0657 1.6977
O -2.0482 1.2107 0.5222
C -0.1623 0.2678 0.3656
C -1.9491 0.5553 -0.6321
H 2.6614 -1.3342 -0.2255
H -2.7966 0.5913 -1.2940
N -0.8398 1.0133 1.1919
C 1.2264 -0.2089 0.6673

CCc1cc2cccc(S)c2[nH]1, C10H11NS

Rotational constants (GHz): 1.275, 0.609, 0.427

23
CCc1cc2cccc(S)c2[nH]1 C10H11NS
N 0.1135 0.8407 0.3690
C 1.0983 -0.7106 -0.9049
H 2.4339 1.3846 -2.0072
C 0.6863 2.6451 -2.1347
H -2.2745 -2.2218 2.8556
C -0.3645 -0.3641 0.8086
C -1.2750 -0.6443 1.8281
H 0.1858 2.0495 -2.8962
H -2.9063 1.0438 1.9566
S -1.9499 0.6651 2.8156
H -0.1026 1.7214 0.8003
H -0.0801 3.0685 -1.4859
C 1.6688 1.7830 -1.3423
C -0.9929 -2.9976 1.2999
H 2.1845 2.3990 -0.6015
C 1.0085 0.6334 -0.6623
H -1.2518 -4.0249 1.5127
H 1.2028 3.4688 -2.6245
H 1.7144 -1.1661 -1.6614
H 0.3445 -3.5091 -0.2985
C 0.2309 -1.3757 0.0235
C -0.0975 -2.7114 0.2824
C -1.5771 -1.9771 2.0671

O=C[C@@H](/C=C\c1ccc(F)cc1)C1CCC1, C14H15FO

Rotational constants (GHz): 0.898, 0.256, 0.245

31
O=C[C@@H](/C=C\c1ccc(F)cc1)C1CCC1 C14H15FO
H -0.1064 -0.5908 -0.5016
C -3.4157 -1.7901 0.5106
H -3.1781 -2.0514 -1.7342
C -0.6726 0.0772 -2.4267
H 1.8369 0.0626 -1.3528
H -4.4569 -1.5149 0.3521
C 1.7727 1.2361 0.4582
C 2.4669 1.5363 1.6358
H 0.4918 2.9784 0.5487
O 0.1745 -0.5516 -3.0146
H -1.4055 0.6896 -2.9864
C 0.5223 1.9588 0.1799
F 5.2862 -0.6942 1.3948
H -2.9741 0.3265 -1.0148
H -3.3740 -2.6744 1.1410
H -1.4123 2.1922 -0.5397
C -2.2394 -0.3468 -0.5633
C -2.6344 -1.8189 -0.8213
C -0.8311 0.1056 -0.9248
C 4.1415 -0.0621 1.0883
H -3.0602 0.2403 1.4694
C 3.6480 0.8866 1.9657
C 3.5041 -0.3696 -0.0987
H 2.0686 2.2849 2.3080
H -1.7595 -2.4662 -0.7540
H -1.6759 -0.8693 1.4754
C -0.5839 1.5008 -0.4240
C 2.3186 0.2856 -0.4118
C -2.5703 -0.5666 0.9296
H 3.9344 -1.1017 -0.7657
H 4.1837 1.1069 2.8767